Geometry, computed (gas phase, Å, at the energy minimum):

27
C8H16NOP
O 1.145 -1.200 0.773
P -1.516 0.373 0.266
C -0.382 -2.803 -0.170
H -0.374 1.686 2.049
H -0.110 -3.476 0.642
H 2.118 0.306 1.662
C 0.773 -1.883 -0.462
C 0.616 -0.725 -1.415
H -3.025 2.267 0.377
H -0.602 -3.396 -1.057
H 1.908 1.526 -0.951
H 2.881 -0.240 0.164
H -2.426 2.016 -1.265
H -1.871 0.910 2.572
C -2.140 2.035 -0.215
N -0.407 0.057 -2.117
C 1.924 0.002 0.637
H 0.055 0.563 -2.866
H -0.409 -0.063 2.386
H 1.639 -2.474 -0.781
H -1.397 2.818 -0.057
C -0.968 0.774 1.975
C 0.025 0.465 -0.750
H 1.603 -0.483 -1.802
C 1.229 1.174 -0.172
H 0.984 2.019 0.470
H -1.274 -2.249 0.107

Structure: C[C@@H]1OCC[C@@]2(P(C)C)N[C@H]12

29
C12H14O3
C 2.190 -0.700 -2.464
C -1.465 -3.758 -2.255
C -0.290 -1.388 -1.402
H -0.071 3.663 0.860
H -1.076 0.736 3.003
O -1.426 0.352 0.474
O -0.196 -3.395 -2.765
H -1.432 -3.889 -1.172
C -0.553 2.754 3.769
O 0.296 1.785 0.234
C -0.368 0.649 -0.028
C 0.290 2.418 2.570
C 0.343 -0.202 -1.020
H 0.415 0.776 4.055
H 2.055 1.068 -1.237
H 3.153 -0.442 -2.880
H 1.351 2.609 2.653
H -0.060 3.182 4.627
H -2.218 -3.010 -2.505
H -1.717 -4.701 -2.728
H 2.035 -2.546 -3.565
H -1.371 2.506 1.228
C 0.328 -2.224 -2.322
C 1.574 -1.877 -2.852
H -1.551 3.123 3.587
C -0.294 2.660 1.217
H -1.249 -1.615 -0.964
C -0.272 1.319 3.425
C 1.580 0.150 -1.543

Structure: COc1cccc(C(=O)OCC2CC2)c1

29
C12H14O3
H -0.461 -2.914 -4.526
C -0.775 3.266 2.221
O -2.181 -1.394 -2.512
H -1.808 3.488 1.996
H 0.209 -2.694 0.197
H 0.053 -3.701 -2.134
C 1.108 -0.109 0.683
C 1.263 3.765 3.388
C -0.072 4.058 3.118
H -0.554 4.897 3.598
C -1.537 -2.384 -2.773
C -1.485 -2.971 -4.156
H 0.362 -0.586 1.301
O 1.862 0.872 1.294
H -0.705 1.587 0.874
C -0.201 -2.161 -0.665
O 0.833 -1.428 -1.307
C 1.390 -0.432 -0.580
C -0.753 -3.115 -1.693
H -2.150 -2.430 -4.820
C -0.161 2.185 1.591
C 1.886 2.689 2.774
H 2.147 0.106 -1.130
C 1.169 1.901 1.877
H -1.757 -4.027 -4.126
H -0.984 -1.478 -0.329
H 2.919 2.445 2.972
H 1.822 4.378 4.081
H -1.442 -3.815 -1.215

Structure: CC(=O)CCO/C=C/Oc1ccccc1

34
C11H14N4O5
H -2.015 -0.662 -2.978
H 0.399 0.245 -2.877
H -0.108 3.250 -0.085
C 0.710 -0.494 3.913
H -2.668 -1.349 -1.489
O 2.151 -2.425 0.169
C 1.150 -2.570 0.817
O -0.067 -2.802 0.318
H -2.980 0.812 -0.658
H 0.332 -2.959 2.829
C 1.847 -0.005 1.747
N -0.725 -0.610 -1.351
H -0.053 -2.544 -0.623
C 0.104 0.483 -1.856
H -2.510 2.778 -1.819
O 1.286 0.594 -1.084
H 3.097 -2.075 2.360
C -0.253 2.186 -0.256
H 1.909 1.974 0.253
H -0.787 -0.512 -0.341
C -0.548 1.860 -1.723
N 0.107 -0.047 4.793
H 0.003 2.553 -2.361
N -2.781 0.718 -1.646
H -2.073 1.834 -3.230
N 2.329 -2.150 3.029
O 0.758 0.538 1.173
C 1.101 -2.414 2.302
C -2.022 1.858 -2.139
C -2.085 -0.527 -1.897
C 1.021 1.392 0.031
C 1.434 -1.031 2.782
H -1.047 1.843 0.406
O 2.984 0.258 1.491

Structure: N#C[C@@]1(C(=O)O[C@@H]2C[C@@H]3CNCN[C@@H]3O2)N[C@@H]1C(=O)O

34
C11H14N4O5
O 0.827 -4.754 -3.642
H -1.224 3.253 -0.228
C 1.362 -3.825 -1.517
N -0.022 -3.829 -1.096
C -0.644 2.638 0.458
O 0.476 -0.375 -0.625
H 1.479 2.544 -0.062
C -0.218 3.458 1.681
C 1.667 -4.422 -2.850
N -1.286 3.693 2.643
H -1.975 0.968 0.045
O 2.986 -4.547 -3.044
C 0.577 -2.547 -1.498
H -1.071 1.872 3.571
C 0.168 -1.940 -2.744
N -0.163 -1.448 -3.737
H 1.555 0.363 0.965
H 3.106 -4.928 -3.923
H 0.195 4.413 1.358
C 0.856 -1.621 -0.336
C 0.632 0.600 0.446
H -2.013 4.256 2.217
H -2.892 0.862 2.195
C -1.459 1.423 0.893
O 1.365 -1.997 0.680
C -1.857 2.434 3.057
H -2.671 2.613 3.755
H 0.577 2.926 2.209
H -0.578 -4.173 -1.879
N -2.401 1.699 1.914
H 2.096 -3.940 -0.734
O -0.422 0.494 1.331
C 0.560 1.982 -0.218
H 0.412 1.857 -1.288

Structure: N#C[C@@]1(C(=O)O[C@H]2C[C@@H]3CNCN[C@@H]3O2)N[C@H]1C(=O)O

22
C7H10N2O2S
H 4.221 1.828 -0.392
C -0.258 2.327 0.722
H -2.418 -1.061 0.933
H -2.512 -3.558 -1.182
C -1.218 1.352 1.097
S 2.007 2.353 -1.011
H -1.525 -4.151 0.145
C 3.251 1.570 0.029
H -2.946 -3.145 0.488
C -1.215 -2.113 -0.341
C 0.594 1.731 -0.178
H 3.099 0.493 -0.004
H -0.194 3.343 1.071
H 3.158 1.949 1.044
C -0.911 0.209 0.389
H -2.040 1.473 1.782
C -2.119 -3.308 -0.200
O 2.082 1.644 -2.312
H 0.562 -0.233 -1.033
N 0.190 0.435 -0.371
N -1.585 -1.011 0.375
O -0.224 -2.129 -1.051

Structure: CC(=O)Nc1ccc([S@@](C)=O)[nH]1